# Conformers of Cc1ccc(-c2cc(CC(=O)O)n[nH]2)cc1 (calculated, isolated molecules, atoms numbered as in the SMILES, hydrogens last, machine-learned potential, ±0.1 kcal/mol)

| conformer | shape | ΔE (kcal/mol) |
| --- | --- | --- |
| 1 | C4-C5-C6-C7 -32°; C7-C8-C9-C10 130°; C8-C9-C10-O11 -147°; C9-C10-O12-H25 -7°; hydrogen bond O12-H···N13 1.86 Å | 0.00 |
| 2 | C4-C5-C6-C7 -150°; C7-C8-C9-C10 -46°; C8-C9-C10-O11 17°; C9-C10-O12-H25 -177° | 0.35 |
| 3 | C4-C5-C6-C7 -151°; C7-C8-C9-C10 -50°; C8-C9-C10-O11 18°; C9-C10-O12-H25 -178° | 0.36 |
| 4 | C4-C5-C6-C7 -26°; C7-C8-C9-C10 66°; C8-C9-C10-O11 115°; C9-C10-O12-H25 179° | 0.95 |
| 5 | C4-C5-C6-C7 30°; C7-C8-C9-C10 64°; C8-C9-C10-O11 106°; C9-C10-O12-H25 178° | 0.95 |